# Reaction enthalpies from bond strengths, calculated (gas phase, 298.15 K, bond dissociation enthalpies in kJ/mol, machine-learned potential, ±2 kJ/mol)

CSCCCCCC(=O)O + O → O=C(O)CCCCCO + CS; broken C-S in CSCCCCCC(=O)O 304.7, O-H in O 496.4; formed C-O in O=C(O)CCCCCO 394.3, S-H in CS 360.3; ΔH 801.1 - 754.6 = 46.5 kJ/mol

CC=Cc1cccc(SC)c1 + BrBr → CSc1cccc(C=CCBr)c1 + Br; broken C-H in CC=Cc1cccc(SC)c1 346.1, Br-Br in BrBr 192.5; formed C-Br in CSc1cccc(C=CCBr)c1 217.6, H-Br in Br 364.7; ΔH 538.6 - 582.3 = -43.7 kJ/mol